Calculated bonds broken and formed (gas phase, 298.15 K, bond dissociation enthalpies in kJ/mol, ±2 kJ/mol)

O=Cc1ccncc1C(=O)O + BrBr → O=C(O)Br + O=Cc1ccncc1Br; broken C-C in O=Cc1ccncc1C(=O)O 439.2, Br-Br in BrBr 192.5; formed C-Br in O=C(O)Br 287.7, C-Br in O=Cc1ccncc1Br 344.8; ΔH 631.7 - 632.5 = -0.8 kJ/mol